# Deprotonation enthalpies of N#CN1CCC(S)C1 (computed, isolated molecules, 298.15 K, ±1.9 kJ/mol)

ion formed: atom, deprotonation enthalpy (kJ/mol)
N#CN1CCC([S-])C1: S, 1416